Bond strengths (computed, gas phase, 298.15 K, ±0.5 kcal/mol)

CN(C)C=CS(C)(=O)=O:

| bond | radicals formed | bond dissociation enthalpy (kcal/mol) |
| --- | --- | --- |
| C-S | CN(C)C=C[S](=O)=O + [CH3] | 70.9 |
| C-N | [CH3] + C[N]C=CS(C)(=O)=O | 75.5 |
| C-S | [CH]=CN(C)C + C[S](=O)=O | 87.4 |
| C-H | [CH2]N(C)C=CS(C)(=O)=O + [H] | 92.0 |
| C-N | C[N]C + [CH]=CS(C)(=O)=O | 101.6 |
| C-H | [CH2]S(=O)(=O)C=CN(C)C + [H] | 103.0 |
| C-H | CN(C)[C]=CS(C)(=O)=O + [H] | 106.9 |
| C-H | CN(C)C=[C]S(C)(=O)=O + [H] | 113.3 |

OB(O)C1CCNCO1:

| bond | radicals formed | bond dissociation enthalpy (kcal/mol) |
| --- | --- | --- |
| C-H | OB(O)[C]1CCNCO1 + [H] | 87.5 |
| C-H | OB(O)C1CCN[CH]O1 + [H] | 97.1 |
| N-H | OB(O)C1CC[N]CO1 + [H] | 98.8 |
| C-B | O[B]O + [CH]1CCNCO1 | 100.2 |
| C-H | OB(O)C1[CH]CNCO1 + [H] | 100.2 |
| C-H | OB(O)C1C[CH]NCO1 + [H] | 100.7 |
| O-H | [O]B(O)C1CCNCO1 + [H] | 118.6 |
| B-O | [OH] + O[B]C1CCNCO1 | 153.2 |

CSCC(C)C(C)=O:

| bond | radicals formed | bond dissociation enthalpy (kcal/mol) |
| --- | --- | --- |
| C-C | [CH2]SC + C[CH]C(C)=O | 72.2 |
| C-S | [CH3] + CC(=O)C(C)C[S] | 73.3 |
| C-S | C[S] + [CH2]C(C)C(C)=O | 73.8 |
| C-C | CSC[CH]C(C)=O + [CH3] | 79.2 |
| C-C | C[CH]CSC + C[C]=O | 80.5 |
| C-C | CSCC(C)[C]=O + [CH3] | 84.4 |
| C-H | CSC[C](C)C(C)=O + [H] | 86.8 |
| C-H | CS[CH]C(C)C(C)=O + [H] | 93.2 |
| C-H | [CH2]SCC(C)C(C)=O + [H] | 93.3 |
| C-H | [CH2]C(=O)C(C)CSC + [H] | 96.1 |
| C-H | [CH2]C(CSC)C(C)=O + [H] | 101.4 |